Computed bond strengths of CC(C)C1CC(Br)CCC1=O (isolated molecules, 298.15 K, ±0.5 kcal/mol)

bond: radicals formed, bond dissociation enthalpy (kcal/mol)
C-H: [CH2]C(C)C1CC(Br)CCC1=O + hydrogen atom ([H]), 101.2
C-H: CC(C)C1C[C](Br)CCC1=O + hydrogen atom ([H]), 98.1
C-H: C[C](C)C1CC(Br)CCC1=O + hydrogen atom ([H]), 96.8
C-H: CC(C)C1CC(Br)[CH]CC1=O + hydrogen atom ([H]), 95.7
C-H: CC(C)C1[CH]C(Br)CCC1=O + hydrogen atom ([H]), 95.3
C-H: CC(C)C1CC(Br)C[CH]C1=O + hydrogen atom ([H]), 92.2
C-H: CC(C)[C]1CC(Br)CCC1=O + hydrogen atom ([H]), 88.1
C-C: methyl radical ([CH3]) + C[CH]C1CC(Br)CCC1=O, 87.7
C-C: isopropyl radical (C[CH]C) + O=C1[CH]CC(Br)CC1, 79.3
C-Br: CC(C)C1C[CH]CCC1=O + bromine atom ([Br]), 71.7